Calculated proton affinities (gas phase, 298.15 K, machine-learned potential, ±0.5 kcal/mol)

CS(=O)(=O)CNC(=O)NCBr

{"ion_formed": "CS(=O)(=O)CNC(=[OH+])NCBr", "atom": "O", "proton_affinity_kcal_per_mol": 212.2}

COc1cc(NCC2CCNCN2)ccc1C(F)(F)F

{"ion_formed": "COc1cc(NCC2CCNC[NH2+]2)ccc1C(F)(F)F", "atom": "N", "proton_affinity_kcal_per_mol": 227.9}
{"ion_formed": "COc1cc(NCC2CC[NH2+]CN2)ccc1C(F)(F)F", "atom": "N", "proton_affinity_kcal_per_mol": 224.2}
{"ion_formed": "COc1cc([NH2+]CC2CCNCN2)ccc1C(F)(F)F", "atom": "N", "proton_affinity_kcal_per_mol": 223.6}
{"ion_formed": "C[OH+]c1cc(NCC2CCNCN2)ccc1C(F)(F)F", "atom": "O", "proton_affinity_kcal_per_mol": 194.6}

Cc1ncnnc1CF

{"ion_formed": "Cc1nc[nH+]nc1CF", "atom": "N", "proton_affinity_kcal_per_mol": 211.8}
{"ion_formed": "Cc1ncn[nH+]c1CF", "atom": "N", "proton_affinity_kcal_per_mol": 211.3}
{"ion_formed": "Cc1[nH+]cnnc1CF", "atom": "N", "proton_affinity_kcal_per_mol": 202.6}

OB(O)COC=CC1CC1

{"ion_formed": "OB(O)C[OH+]C=CC1CC1", "atom": "O", "proton_affinity_kcal_per_mol": 197.1}
{"ion_formed": "OB([OH2+])COC=CC1CC1", "atom": "O", "proton_affinity_kcal_per_mol": 186.3}

CS(=O)(=O)C1CCC(C=O)C1

{"ion_formed": "CS(=O)(=[OH+])C1CCC(C=O)C1", "atom": "O", "proton_affinity_kcal_per_mol": 209.7}
{"ion_formed": "CS(=O)(=O)C1CCC(C=[OH+])C1", "atom": "O", "proton_affinity_kcal_per_mol": 208.6}